## Geometry (computed, gas phase, Å, at the energy minimum)

27
C11H13NO2
O -1.2574 0.9548 1.5627
H 3.7577 -1.7772 1.0014
C 3.3446 -0.6402 2.7748
H -2.5602 0.1890 -3.8350
H 4.2959 -0.8664 3.2352
O -0.5972 -0.2525 -0.2163
H -0.1386 1.1333 -2.5616
H -1.3335 2.1599 -0.8503
H 0.4692 1.0711 3.3482
C -1.9895 -0.9080 -2.0421
C 1.2012 0.4516 2.8511
H -2.8407 1.7560 -1.6801
C -1.8193 1.4220 -1.4824
H -2.9944 -1.3208 -2.1069
C -1.6528 -0.0227 -3.2686
H 2.6581 0.5608 4.4177
N -1.1261 1.2470 -2.7562
H -0.9389 -0.4841 -3.9464
C -0.4262 0.2793 1.0054
H -1.2939 -1.7360 -1.9251
C 2.4234 0.1621 3.4414
C 1.8205 -0.8646 0.9225
C 3.0426 -1.1526 1.5174
C -1.8684 0.0351 -0.8459
C 0.8979 -0.0611 1.5910
H -2.6508 -0.0753 -0.1005
H 1.5767 -1.2605 -0.0514
SMILES: O=C(O[C@@H]1CCNC1)c1ccccc1